## Computed geometry (isolated molecules, Å, at the energy minimum)

36
C14H15NO4S2
H -0.5316 -2.3327 -4.3321
O -2.0308 -4.5477 -2.0688
C 2.6929 2.4150 3.7271
H 3.4633 2.8829 4.3436
H 1.3210 4.0797 3.9567
N -4.7718 -2.8717 -3.3077
S 0.4165 2.8184 2.2022
C 2.3552 0.8921 1.7142
O 0.2643 -3.5962 -1.9769
H -2.9993 1.1829 0.1340
C -0.8664 -1.2407 -0.8986
H -2.1836 -3.0493 -4.4258
C 0.5913 1.2050 -0.0104
H -0.7427 -4.0921 -4.5690
O 0.8628 1.1046 -1.1720
C 1.4411 1.9043 1.0156
C -2.6643 0.2926 -0.3773
C -1.1541 -3.1949 -4.1104
H 2.0509 2.6149 0.4562
O -0.5196 0.6479 0.5564
C 1.7890 3.5002 3.1624
C 3.3560 1.5875 2.6314
H 4.0077 0.8381 3.0811
H 1.7368 0.1955 2.2836
H 2.3551 4.1906 2.5338
C -1.7422 -1.9982 -1.6573
H 3.9954 2.2381 2.0270
H 0.1629 -1.5522 -0.8028
C -3.5362 -0.4668 -1.1460
S -1.1079 -3.5003 -2.3747
C -1.3418 -0.0991 -0.2666
C -3.0851 -1.6163 -1.7937
H 2.8915 0.3236 0.9508
C -4.0102 -2.3457 -2.6119
H -4.5703 -0.1741 -1.2504
H 2.1041 1.7641 4.3763

Structure: CS(=O)(=O)c1cc(OC(=O)[C@@H]2CCCCS2)ccc1C#N

35
C17H14O3S
C 2.2284 3.7084 0.6518
H -3.2365 1.3078 -0.5765
C -3.4576 -0.9737 -3.0888
H -1.0064 -1.0940 0.0221
H 2.1113 -0.5970 2.9221
H 0.6260 -3.4137 -0.0904
H 0.9036 -4.6269 1.1914
C -2.9405 0.6459 -1.3774
C 0.0163 0.7882 -0.0453
H 2.1360 -3.3677 0.8791
O 0.9635 -2.7551 3.3319
H -1.7881 -1.7011 -4.2272
O -1.1378 -2.8468 1.9977
H -4.1825 -1.5746 -3.6183
H 3.3523 1.5515 3.0262
C 2.9916 3.2104 1.7284
C 1.7822 1.1157 1.6167
C -3.8703 -0.1259 -2.0669
C -1.6030 0.5582 -1.7291
C -0.2205 -0.4748 0.4291
C -1.1736 -0.2767 -2.7507
H 0.6723 3.3089 -0.7586
H -4.9160 -0.0651 -1.8019
C 1.0747 -3.5981 0.8819
S 0.2694 -2.5886 2.0893
H 2.4071 4.7105 0.2888
C 1.2612 2.9316 0.0635
C -2.1105 -1.0466 -3.4303
C 0.5660 -0.9513 1.5040
O -0.6806 1.3579 -1.0722
H -0.1225 -0.3143 -3.0000
C 1.0198 1.6207 0.5343
H 3.7491 3.8337 2.1817
C 1.5425 -0.1986 2.0935
C 2.7729 1.9413 2.2001

Structure: CS(=O)(=O)c1cc(Oc2ccccc2)c2ccccc2c1

35
C9H13F3N4O4S2
F -2.5279 1.3934 3.1484
H 2.4117 0.7247 -3.1080
F -2.6684 2.6619 1.4310
H 0.6658 0.4186 -3.0495
C 0.0396 -1.0906 0.4274
C 0.9145 -0.2097 -0.1841
H 2.0051 2.0897 -5.0159
H 1.7829 -0.6000 -0.6964
C 0.6894 1.1563 -0.1003
H 1.0268 0.8010 -5.2600
H 0.4668 -2.9023 2.6855
F -3.6683 0.7667 1.4232
H 2.0928 -2.5004 2.0342
N -2.6833 -1.4447 2.8809
S 0.4977 -2.7981 0.3324
S 1.7825 2.2849 -0.8960
C 1.2060 -3.1163 1.9172
C -1.1084 -0.6513 1.1490
N 1.1992 1.5944 -4.6597
H -2.1693 -0.9084 3.5667
O 1.5203 3.5757 -0.3531
N -1.9199 -1.5877 1.7148
O -0.6947 -3.5957 0.2200
H -3.5440 -0.9590 2.6767
H -1.7639 -2.5448 1.4426
C -2.5409 1.3897 1.8039
O 3.0758 1.6867 -0.8689
H 0.4853 2.8868 -2.6028
O 1.5276 -2.9214 -0.6517
C -1.3174 0.7543 1.1966
N 1.3282 2.3471 -2.4558
H 1.4642 -4.1733 1.9242
H -0.5869 2.6883 0.6398
C 1.4300 1.1601 -3.3001
C -0.4189 1.6234 0.5879

Structure: CS(=O)(=O)c1cc(S(=O)(=O)NCN)cc(C(F)(F)F)c1NN

36
C12H16N2O4S2
C -0.4925 -0.4386 -1.0724
H -2.0199 -2.9592 2.4176
H -4.2015 -0.3055 3.3491
H -0.8535 -2.5064 3.6888
H -4.0101 -1.6808 2.2496
H 1.3308 -1.4293 0.5486
S 3.1891 2.9580 -4.5028
H 4.1185 3.2604 -3.5913
O 3.5791 1.2711 0.4335
N -0.8115 -1.3526 1.9620
H 2.8007 -1.1570 1.5200
C -3.4835 -0.8558 2.7468
S 2.2459 0.7525 0.3693
H -0.6968 0.2027 -3.5687
H 0.7521 1.6006 -4.9962
O -2.5201 -1.3819 3.6427
H -2.1756 -1.5654 0.4194
H -0.5493 0.8908 0.4559
C -2.8307 0.0390 1.7017
C 0.1915 0.6605 -3.1573
C -1.7379 -0.7507 0.9975
H 2.9535 -1.3957 -0.2439
C 2.3295 -0.9979 0.5515
O -0.8248 -1.5108 -1.5475
N -1.0057 0.0761 0.0725
H -0.3111 -0.6061 2.4375
H -2.3897 0.9098 2.1932
C 2.1784 1.9933 -3.4353
C 2.5105 1.7490 -2.1058
C 1.6636 0.9941 -1.2996
C 0.4811 0.4419 -1.8105
H -3.5728 0.3880 0.9824
C 1.0114 1.4366 -3.9592
O 1.2629 1.2656 1.2901
H 3.4278 2.1276 -1.6783
C -1.5393 -2.1241 2.9389

Structure: CS(=O)(=O)c1cc(S)ccc1C(=O)N[C@@H]1CCOCN1